Calculated positions (Å) and forces (kcal/mol/Å, ±0.2), distorted molecules. Atoms in the order of the SMILES, hydrogens last

# C#CN(CCl)C(=O)O

Energy above the relaxed shape: 106.0 kcal/mol

C1: at (0.485, -1.402, -1.951); force (35.8, -40.4, -51.5)
C2: at (0.282, -0.599, -1.091); force (-24.2, 39.6, 71.8)
N3: at (-0.120, 0.172, 0.118); force (5.7, 65.3, -549.3)
C4: at (-0.516, 1.490, -0.243); force (73.5, -16.7, -168.4)
Cl5: at (1.096, 2.329, -0.482); force (-13.3, 11.3, 6.5)
C6: at (0.020, -0.308, 1.134); force (-78.5, -129.4, 448.8)
O7: at (-0.457, 0.473, 2.012); force (46.0, -34.3, 50.2)
O8: at (0.088, -1.681, 1.362); force (30.6, 36.2, -9.1)
H9: at (0.966, -2.056, -2.731); force (-26.4, 27.4, 31.3)
H10: at (-1.013, 1.871, 0.493); force (-67.9, 60.3, 91.8)
H11: at (-0.992, 1.641, -1.441); force (23.8, -26.0, 92.0)
H12: at (0.206, -1.769, 2.327); force (-5.1, 6.6, -14.0)

Bond to hydrogen, length, relaxed length, force on H away from its neighbour:
C1–H9 1.126 1.062 -48.9
C4–H10 0.966 1.081 128.6
C4–H11 1.298 1.082 -96.7
O8–H12 0.976 0.963 -15.1

# CN(CO)C(=O)Cc1cccs1

Energy above the relaxed shape: 7.0 kcal/mol

C1: at (2.920, 0.428, 0.156); force (16.0, -31.8, -14.4)
N2: at (1.601, 0.359, 0.680); force (-34.9, 2.5, 6.1)
C3: at (1.121, -0.955, 1.067); force (-4.3, 2.6, 38.5)
O4: at (0.856, -1.827, -0.001); force (25.8, -5.1, 16.1)
C5: at (0.758, 1.432, 0.482); force (-20.0, -6.1, 4.9)
O6: at (1.102, 2.467, -0.046); force (12.1, 7.0, -4.5)
C7: at (-0.730, 1.337, 0.931); force (35.9, -49.5, 29.9)
C8: at (-1.481, 0.396, 0.061); force (-19.5, -8.5, -41.3)
C9: at (-1.402, 0.278, -1.339); force (8.2, 9.5, 42.2)
C10: at (-2.286, -0.684, -1.861); force (-5.3, -6.6, -15.9)
C11: at (-3.057, -1.288, -0.928); force (3.6, 7.6, 34.3)
S12: at (-2.695, -0.691, 0.681); force (6.6, 3.8, -24.2)
H13: at (3.133, 1.423, -0.137); force (3.6, 19.7, -8.6)
H14: at (3.629, 0.127, 0.922); force (3.0, -2.1, 1.5)
H15: at (3.021, -0.268, -0.709); force (1.0, 12.8, 11.8)
H16: at (1.925, -1.413, 1.726); force (-22.0, 6.7, -24.0)
H17: at (0.210, -0.809, 1.720); force (22.4, -6.1, -17.2)
H18: at (0.103, -1.498, -0.468); force (-18.3, 8.9, -9.8)
H19: at (-0.776, 0.932, 1.971); force (1.0, 10.9, -14.0)
H20: at (-1.090, 2.325, 0.954); force (-12.6, 26.3, -5.3)
H21: at (-0.704, 0.873, -1.907); force (-0.4, 0.2, -2.6)
H22: at (-2.374, -0.946, -2.906); force (2.5, 3.2, 0.0)
H23: at (-3.811, -2.036, -1.033); force (-4.3, -5.9, -3.4)

Bond to hydrogen, length, relaxed length, force on H away from its neighbour:
C1–H13 1.059 1.084 21.6
C1–H14 1.086 1.089 3.6
C1–H15 1.115 1.089 -17.1
C3–H16 1.136 1.089 -32.2
C3–H17 1.130 1.087 -28.8
O4–H18 0.945 0.964 22.5
C7–H19 1.117 1.090 -17.0
C7–H20 1.052 1.087 28.9
C9–H21 1.079 1.081 1.2
C10–H22 1.081 1.079 -1.0
C11–H23 1.067 1.076 7.5